Proton affinities, computed (isolated molecules, 298.15 K, from a machine-learned potential, ±2 kJ/mol)

**C=CC1CCN(CN)CC1**

ion formed,atom,proton affinity (kJ/mol)
C=CC1CC[NH+](CN)CC1,N,982.8
C=CC1CCN(C[NH3+])CC1,N,928.5

**O=[N+]([O-])c1cnccc1Cl**

ion formed,atom,proton affinity (kJ/mol)
O=[N+]([O-])c1c[nH+]ccc1Cl,N,865.4

**COc1cnc(S)cn1**

ion formed,atom,proton affinity (kJ/mol)
COc1c[nH+]c(S)cn1,N,890.1
COc1cnc(S)c[nH+]1,N,884.4
COc1cnc([SH2+])cn1,S,784.9
C[OH+]c1cnc(S)cn1,O,752.7

**COCC(F)C(=O)NCCc1ccccc1**

ion formed,atom,proton affinity (kJ/mol)
COCC(F)C(=[OH+])NCCc1ccccc1,O,926.3

**CC(=O)c1ccc(CN)o1**

ion formed,atom,proton affinity (kJ/mol)
CC(=O)c1ccc(C[NH3+])o1,N,902.7
CC(=[OH+])c1ccc(CN)o1,O,896.9

**C=CCNC(=O)OCC**

ion formed,atom,proton affinity (kJ/mol)
C=CCNC(=[OH+])OCC,O,889.4
C=CCNC(=O)[OH+]CC,O,771.4

**CP(C)C(Br)CCc1ccncc1**

ion formed,atom,proton affinity (kJ/mol)
CP(C)C(Br)CCc1cc[nH+]cc1,N,961.9
C[PH+](C)C(Br)CCc1ccncc1,P,943.6

**ONC1(F)CCCC1**

ion formed,atom,proton affinity (kJ/mol)
[OH2+]NC1(F)CCCC1,O,765.0